# Calculated bond dissociation enthalpies (gas phase, 298.15 K, machine-learned potential, ±0.019 eV)

## C=CCOC=Cc1ccc(F)cc1

{"bond": "C-C", "radicals_formed": "[CH]=C + [CH2]OC=Cc1ccc(F)cc1", "bond_dissociation_enthalpy_ev": 4.262}
{"bond": "C-O", "radicals_formed": "[CH2]C=C + [O]C=Cc1ccc(F)cc1", "bond_dissociation_enthalpy_ev": 1.809}
{"bond": "C-O", "radicals_formed": "C=CC[O] + [CH]=Cc1ccc(F)cc1", "bond_dissociation_enthalpy_ev": 4.361}
{"bond": "C-C", "radicals_formed": "[CH]=COCC=C + Fc1cc[c]cc1", "bond_dissociation_enthalpy_ev": 5.116}
{"bond": "C-F", "radicals_formed": "C=CCOC=Cc1cc[c]cc1 + [F]", "bond_dissociation_enthalpy_ev": 5.498}
{"bond": "C-H", "radicals_formed": "[CH]=CCOC=Cc1ccc(F)cc1 + [H]", "bond_dissociation_enthalpy_ev": 4.840}
{"bond": "C-H", "radicals_formed": "C=[C]COC=Cc1ccc(F)cc1 + [H]", "bond_dissociation_enthalpy_ev": 4.756}
{"bond": "C-H", "radicals_formed": "C=C[CH]OC=Cc1ccc(F)cc1 + [H]", "bond_dissociation_enthalpy_ev": 3.596}
{"bond": "C-H", "radicals_formed": "C=CCO[C]=Cc1ccc(F)cc1 + [H]", "bond_dissociation_enthalpy_ev": 4.725}
{"bond": "C-H", "radicals_formed": "C=CCOC=[C]c1ccc(F)cc1 + [H]", "bond_dissociation_enthalpy_ev": 4.548}
{"bond": "C-H", "radicals_formed": "C=CCOC=Cc1[c]cc(F)cc1 + [H]", "bond_dissociation_enthalpy_ev": 4.898}
{"bond": "C-H", "radicals_formed": "C=CCOC=Cc1c[c]c(F)cc1 + [H]", "bond_dissociation_enthalpy_ev": 4.985}

## C=COCBr

{"bond": "C-O", "radicals_formed": "[CH]=C + [O]CBr", "bond_dissociation_enthalpy_ev": 4.284}
{"bond": "C-O", "radicals_formed": "C=C[O] + [CH2]Br", "bond_dissociation_enthalpy_ev": 2.801}
{"bond": "C-Br", "radicals_formed": "[CH2]OC=C + [Br]", "bond_dissociation_enthalpy_ev": 2.971}
{"bond": "C-H", "radicals_formed": "[CH]=COCBr + [H]", "bond_dissociation_enthalpy_ev": 4.898}
{"bond": "C-H", "radicals_formed": "C=[C]OCBr + [H]", "bond_dissociation_enthalpy_ev": 4.793}
{"bond": "C-H", "radicals_formed": "C=CO[CH]Br + [H]", "bond_dissociation_enthalpy_ev": 4.240}

## C=COCC#CC

{"bond": "C-O", "radicals_formed": "[CH]=C + CC#CC[O]", "bond_dissociation_enthalpy_ev": 4.376}
{"bond": "C-O", "radicals_formed": "C=C[O] + [CH2]C#CC", "bond_dissociation_enthalpy_ev": 2.231}
{"bond": "C-C", "radicals_formed": "[CH2]OC=C + [C]#CC", "bond_dissociation_enthalpy_ev": 5.210}
{"bond": "C-C", "radicals_formed": "[C]#CCOC=C + [CH3]", "bond_dissociation_enthalpy_ev": 5.469}
{"bond": "C-H", "radicals_formed": "[CH]=COCC#CC + [H]", "bond_dissociation_enthalpy_ev": 4.891}
{"bond": "C-H", "radicals_formed": "C=[C]OCC#CC + [H]", "bond_dissociation_enthalpy_ev": 4.775}
{"bond": "C-H", "radicals_formed": "C=CO[CH]C#CC + [H]", "bond_dissociation_enthalpy_ev": 3.771}
{"bond": "C-H", "radicals_formed": "[CH2]C#CCOC=C + [H]", "bond_dissociation_enthalpy_ev": 3.954}

## C=COCC#N

{"bond": "C-O", "radicals_formed": "[CH]=C + N#CC[O]", "bond_dissociation_enthalpy_ev": 4.413}
{"bond": "C-O", "radicals_formed": "C=C[O] + [CH2]C#N", "bond_dissociation_enthalpy_ev": 2.324}
{"bond": "C-C", "radicals_formed": "[CH2]OC=C + [C]#N", "bond_dissociation_enthalpy_ev": 4.940}
{"bond": "C-H", "radicals_formed": "[CH]=COCC#N + [H]", "bond_dissociation_enthalpy_ev": 4.890}
{"bond": "C-H", "radicals_formed": "C=[C]OCC#N + [H]", "bond_dissociation_enthalpy_ev": 4.824}
{"bond": "C-H", "radicals_formed": "C=CO[CH]C#N + [H]", "bond_dissociation_enthalpy_ev": 3.892}

## C=COCC(=O)O

{"bond": "C-O", "radicals_formed": "[CH]=C + [O]CC(=O)O", "bond_dissociation_enthalpy_ev": 4.363}
{"bond": "C-O", "radicals_formed": "C=C[O] + [CH2]C(=O)O", "bond_dissociation_enthalpy_ev": 2.515}
{"bond": "C-C", "radicals_formed": "[CH2]OC=C + O=[C]O", "bond_dissociation_enthalpy_ev": 3.795}
{"bond": "C-O", "radicals_formed": "C=COC[C]=O + [OH]", "bond_dissociation_enthalpy_ev": 4.697}
{"bond": "C-H", "radicals_formed": "[CH]=COCC(=O)O + [H]", "bond_dissociation_enthalpy_ev": 4.902}
{"bond": "C-H", "radicals_formed": "C=[C]OCC(=O)O + [H]", "bond_dissociation_enthalpy_ev": 4.784}
{"bond": "C-H", "radicals_formed": "C=CO[CH]C(=O)O + [H]", "bond_dissociation_enthalpy_ev": 3.884}
{"bond": "O-H", "radicals_formed": "C=COCC([O])=O + [H]", "bond_dissociation_enthalpy_ev": 4.791}

## C=COCC(=O)OC

{"bond": "C-O", "radicals_formed": "[CH]=C + COC(=O)C[O]", "bond_dissociation_enthalpy_ev": 4.399}
{"bond": "C-O", "radicals_formed": "C=C[O] + [CH2]C(=O)OC", "bond_dissociation_enthalpy_ev": 2.530}
{"bond": "C-C", "radicals_formed": "[CH2]OC=C + CO[C]=O", "bond_dissociation_enthalpy_ev": 3.847}
{"bond": "C-O", "radicals_formed": "C=COC[C]=O + C[O]", "bond_dissociation_enthalpy_ev": 4.319}
{"bond": "C-O", "radicals_formed": "C=COCC([O])=O + [CH3]", "bond_dissociation_enthalpy_ev": 3.853}
{"bond": "C-H", "radicals_formed": "[CH]=COCC(=O)OC + [H]", "bond_dissociation_enthalpy_ev": 4.892}
{"bond": "C-H", "radicals_formed": "C=[C]OCC(=O)OC + [H]", "bond_dissociation_enthalpy_ev": 4.786}
{"bond": "C-H", "radicals_formed": "C=CO[CH]C(=O)OC + [H]", "bond_dissociation_enthalpy_ev": 3.898}
{"bond": "C-H", "radicals_formed": "[CH2]OC(=O)COC=C + [H]", "bond_dissociation_enthalpy_ev": 4.324}

## C=COCC(C)=O

{"bond": "C-O", "radicals_formed": "[CH]=C + CC(=O)C[O]", "bond_dissociation_enthalpy_ev": 4.338}
{"bond": "C-O", "radicals_formed": "C=C[O] + [CH2]C(C)=O", "bond_dissociation_enthalpy_ev": 2.536}
{"bond": "C-C", "radicals_formed": "[CH2]OC=C + C[C]=O", "bond_dissociation_enthalpy_ev": 3.499}
{"bond": "C-C", "radicals_formed": "C=COC[C]=O + [CH3]", "bond_dissociation_enthalpy_ev": 3.725}
{"bond": "C-H", "radicals_formed": "[CH]=COCC(C)=O + [H]", "bond_dissociation_enthalpy_ev": 4.909}
{"bond": "C-H", "radicals_formed": "C=[C]OCC(C)=O + [H]", "bond_dissociation_enthalpy_ev": 4.828}
{"bond": "C-H", "radicals_formed": "C=CO[CH]C(C)=O + [H]", "bond_dissociation_enthalpy_ev": 3.774}
{"bond": "C-H", "radicals_formed": "[CH2]C(=O)COC=C + [H]", "bond_dissociation_enthalpy_ev": 4.156}

## C=COCC(F)(F)F

{"bond": "C-O", "radicals_formed": "[CH]=C + [O]CC(F)(F)F", "bond_dissociation_enthalpy_ev": 4.384}
{"bond": "C-O", "radicals_formed": "C=C[O] + [CH2]C(F)(F)F", "bond_dissociation_enthalpy_ev": 2.802}
{"bond": "C-C", "radicals_formed": "[CH2]OC=C + F[C](F)F", "bond_dissociation_enthalpy_ev": 4.151}
{"bond": "C-F", "radicals_formed": "C=COC[C](F)F + [F]", "bond_dissociation_enthalpy_ev": 5.516}
{"bond": "C-H", "radicals_formed": "[CH]=COCC(F)(F)F + [H]", "bond_dissociation_enthalpy_ev": 4.897}
{"bond": "C-H", "radicals_formed": "C=[C]OCC(F)(F)F + [H]", "bond_dissociation_enthalpy_ev": 4.814}
{"bond": "C-H", "radicals_formed": "C=CO[CH]C(F)(F)F + [H]", "bond_dissociation_enthalpy_ev": 4.264}